Geometry of FC[C@H]1O[C@H]1c1ccncc1, C8H8FNO, computed (gas phase, Å, at the energy minimum)

19
FC[C@H]1O[C@H]1c1ccncc1 C8H8FNO
F 1.99 -2.03 -1.28
C 1.79 -0.68 -1.47
C 2.18 0.03 -0.20
O 1.82 1.41 -0.15
C 1.18 0.52 0.76
C -0.28 0.32 0.59
C -0.97 -0.58 1.40
C -2.33 -0.75 1.21
N -3.04 -0.08 0.29
C -2.37 0.78 -0.47
C -1.01 1.02 -0.37
H 0.75 -0.50 -1.72
H 2.43 -0.35 -2.29
H 3.17 -0.20 0.17
H 1.51 0.62 1.79
H -0.45 -1.15 2.16
H -2.89 -1.45 1.82
H -2.96 1.32 -1.21
H -0.52 1.74 -1.01

Rotational constants (GHz): 1.994, 0.719, 0.661